**Enthalpies of isomers of C9H18O2Si (calculated, isolated molecules, 298.15 K, ±0.9 kJ/mol)**

isomer: relative enthalpy (kJ/mol)
- CC(=O)CC/C(O)=C\[Si](C)(C)C: 6.1
- CC(=O)CC/C(O)=C/[Si](C)(C)C: 0.0